# Computed isomers (gas phase, 298.15 K)

## C6H12ClN (±0.18 kcal/mol)

isomer: relative enthalpy (kcal/mol)
CN(C)[C@@H]1CC[C@@H]1Cl: 3.1
CN(C)[C@@H]1CC[C@H]1Cl: 0.0

## C10H12N2O2 (±0.2 kcal/mol)

C/N=C(\Cc1ccc(C)cc1)[N+](=O)[O-]: 2.0
C/N=C(/Cc1ccc(C)cc1)[N+](=O)[O-]: 0.0

## C10H14O (±0.2 kcal/mol)

C=C/C(=C/CC(C)=O)C1CC1: 0.3
C=C/C(=C\CC(C)=O)C1CC1: 0.0

## C3H6BrNO3 (±0.4 kcal/mol)

CO[C@@H](Br)C[N+](=O)[O-]: 88.6
O=[N+]([O-])CC[C@@H](O)Br: 77.8
O=C(NCO)OCBr: 8.8
NCOC(=O)OCBr: 13.4
O=C(NCBr)OCO: 4.1
O=[N+]([O-])C[C@@H](O)CBr: 79.1
COC[C@@H](Br)[N+](=O)[O-]: 96.7
NC(=O)C(O)(O)CBr: 0.0